# Electron affinities of radicals, calculated (gas phase, 298.15 K, from a machine-learned potential, ±2 kJ/mol)

radical,anion,electron affinity (kJ/mol)
[NH]C1CCN(CO)CC1,[NH-]C1CCN(CO)CC1,99
NC1CCN(C[O])CC1,NC1CCN(C[O-])CC1,205
[NH]C=CC=CC=O,[NH-]C=CC=CC=O,238